**Geometry and vibrations (computed, isolated molecules, Å, at the energy minimum)**

CN(c1ncccc1F)c1nc2c(n1/C=N\O)CCCCN2, C14H17FN6O:

39
CN(c1ncccc1F)c1nc2c(n1/C=N\O)CCCCN2 C14H17FN6O
C -2.149 -2.138 0.195
C 1.443 0.026 -0.014
N -2.752 -3.118 -0.462
H 3.387 0.793 -1.663
C -1.843 -2.269 1.560
C -2.338 -0.871 -1.871
N -1.793 2.940 -0.475
H 0.655 3.307 0.592
H 4.064 1.859 1.106
C 0.841 1.241 0.166
H -3.540 -5.013 -0.389
O -0.740 3.248 -1.337
C -2.118 -3.431 2.231
N -0.524 0.970 0.007
H -3.398 -1.096 -1.919
H -1.872 -3.512 3.279
N -1.889 -0.944 -0.478
F -1.309 -1.229 2.219
H 2.404 3.054 -1.169
H 4.681 0.166 -0.634
H 2.954 3.943 0.244
C -0.634 -0.368 -0.242
C 3.847 2.011 0.046
C 2.656 2.954 -0.111
C -2.736 -4.465 1.523
C -1.625 1.825 0.122
H -2.438 1.493 0.750
H 1.670 2.418 1.716
N 0.526 -0.966 -0.285
C -3.043 -4.250 0.195
H -2.162 0.144 -2.220
C 1.408 2.526 0.658
H 2.954 -1.221 -0.183
H -2.979 -5.401 2.003
C 3.704 0.647 -0.621
N 2.802 -0.260 0.082
H -1.798 -1.577 -2.502
H -1.036 4.074 -1.726
H 4.722 2.493 -0.394

Harmonic vibrations (cm^-1): 22, 38, 39, 58, 66, 87, 118, 144, 153, 178, 203, 213, 226, 244, 264, 297, 316, 343, 354, 375, 382, 415, 422, 455, 481, 503, 514, 551, 558, 567, 589, 628, 636, 693, 721, 733, 743, 774, 780, 802, 814, 826, 853, 874, 890, 909, 940, 943, 958, 980, 984, 1013, 1076, 1081, 1098, 1109, 1128, 1138, 1147, 1154, 1187, 1201, 1227, 1240, 1263, 1296, 1297, 1305, 1321, 1331, 1341, 1358, 1378, 1385, 1392, 1397, 1399, 1447, 1451, 1466, 1480, 1487, 1488, 1488, 1490, 1497, 1500, 1520, 1526, 1575, 1622, 1656, 1669, 1705, 2968, 3006, 3026, 3031, 3041, 3073, 3080, 3086, 3119, 3122, 3159, 3184, 3209, 3220, 3222, 3578, 3834
Zero-point energy: 197.2 kcal/mol
Entropy at 298.15 K (vibrations below 60 cm^-1 counted as 60): 596.6 J/(mol K)
Rotational constants (GHz): 0.527, 0.188, 0.161

CN(c1nccnn1)[C@@H](CO)[C@@](C)(CC=O)c1cnncn1, C13H17N7O2:

39
CN(c1nccnn1)[C@@H](CO)[C@@](C)(CC=O)c1cnncn1 C13H17N7O2
H 1.275 0.088 2.891
C 0.470 -0.294 -1.271
H -2.201 2.036 1.420
H -0.294 2.274 0.857
C -1.659 -2.928 1.982
H -0.209 -4.549 1.910
H -2.029 1.031 -1.021
N -1.865 -1.633 1.841
N -0.239 -2.534 -1.719
H -1.575 -1.020 -1.464
C 1.450 2.057 -2.907
N -0.943 0.396 1.250
H -2.515 -3.539 2.236
H 2.214 2.769 -3.267
O 1.359 1.035 2.747
H -2.483 0.774 2.631
C -1.202 1.577 -1.469
C 1.463 1.196 1.352
C -0.763 -0.920 1.521
H 2.985 -2.278 -1.665
C -2.244 0.965 1.586
H -3.042 0.541 0.978
C 1.956 -1.952 -1.599
N 0.491 -1.414 1.477
H -1.233 1.431 -2.545
N 1.742 -0.655 -1.353
C 0.081 1.267 0.669
C 0.148 1.137 -0.894
C -0.523 -1.262 -1.486
H -1.356 2.636 -1.257
N 0.668 -2.718 1.620
H 2.224 1.801 -0.996
N 1.044 -2.899 -1.768
H 1.050 3.096 -1.111
C 1.251 2.064 -1.415
H 2.072 0.414 0.906
H 1.956 2.154 1.191
C -0.391 -3.489 1.827
O 0.868 1.343 -3.686

Harmonic vibrations (cm^-1): 37, 39, 66, 77, 84, 94, 124, 127, 134, 153, 160, 185, 202, 210, 229, 244, 253, 282, 334, 336, 344, 357, 367, 397, 435, 455, 460, 483, 527, 555, 588, 607, 642, 650, 672, 724, 756, 786, 799, 815, 826, 860, 895, 912, 927, 966, 975, 983, 993, 1001, 1010, 1030, 1049, 1060, 1067, 1082, 1109, 1126, 1141, 1148, 1151, 1154, 1162, 1189, 1199, 1234, 1250, 1263, 1292, 1307, 1336, 1366, 1372, 1374, 1389, 1410, 1415, 1424, 1429, 1442, 1444, 1455, 1477, 1485, 1510, 1510, 1514, 1526, 1558, 1561, 1568, 1596, 1606, 1782, 2929, 3029, 3045, 3045, 3056, 3068, 3090, 3110, 3125, 3131, 3154, 3158, 3176, 3205, 3208, 3224, 3794
Zero-point energy: 194.8 kcal/mol
Entropy at 298.15 K (vibrations below 60 cm^-1 counted as 60): 608.9 J/(mol K)
Rotational constants (GHz): 0.434, 0.294, 0.236